Conformers of COC[C@H]1C(=O)NC(=O)[C@H]1c1cccs1 (calculated, gas phase, atoms numbered as in the SMILES, hydrogens last, ±0.1 kcal/mol):

conformer: shape | ΔE (kcal/mol)
1: C1-O2-C3-C4 -171°; O2-C3-C4-C5 -55°; C8-C10-C11-C12 25° | 0.00
2: C1-O2-C3-C4 -178°; O2-C3-C4-C5 -55°; C8-C10-C11-C12 -136° | 0.39
3: C1-O2-C3-C4 173°; O2-C3-C4-C5 168°; C8-C10-C11-C12 28° | 1.15
4: C1-O2-C3-C4 173°; O2-C3-C4-C5 171°; C8-C10-C11-C12 -142° | 1.30
5: C1-O2-C3-C4 -173°; O2-C3-C4-C5 87°; C8-C10-C11-C12 -127° | 4.13